## Calculated conformers of C[Si](C)(C)[C@H]1[C@H]2NCO[C@@H]2CC[C@H]1O (gas phase, atoms numbered as in the SMILES, hydrogens last, from a machine-learned potential, ±0.4 kJ/mol)

conformer	shape	ΔE (kJ/mol)
1	C1-Si2-C5-C6 33°; C12-C13-O14-H35 -56°; Si2 on C5 axial; N7 on C6 equatorial; O9 on C10 equatorial; O14 on C13 equatorial	0.0
2	C1-Si2-C5-C6 -49°; C12-C13-O14-H35 -61°; Si2 on C5 axial; N7 on C6 equatorial; O9 on C10 equatorial; O14 on C13 equatorial	7.6
3	C1-Si2-C5-C6 -172°; C12-C13-O14-H35 -59°	9.9
4	C1-Si2-C5-C6 -51°; C12-C13-O14-H35 -55°	10.4
5	C1-Si2-C5-C6 -51°; C12-C13-O14-H35 -155°	16.6